# Geometry, calculated (isolated molecules, Å, at the energy minimum)

## C(=C/c1ccco1)/C=N/[C@@H]1CO1, C9H9NO2

Rotational constants (GHz): 2.136, 0.462, 0.389

21
C(=C/c1ccco1)/C=N/[C@@H]1CO1 C9H9NO2
H 4.1053 0.1544 0.9653
O -3.0955 -0.6888 -0.4751
C -0.7150 0.5506 -1.0018
C 1.5926 -1.7588 1.8004
H 3.5869 -1.9555 2.6392
C 2.0006 -0.0750 0.4619
C 0.5619 1.2261 -1.1586
H -4.8631 0.5052 -0.4156
N -1.7149 0.9552 -1.6924
H 0.9406 -2.4970 2.2287
H -0.8046 -0.2800 -0.3080
H -3.3853 1.2186 0.4235
C 1.7147 0.9386 -0.5199
C -2.9509 0.2875 -1.5060
C -3.7852 0.5638 -0.3406
C 2.9030 -1.4583 1.9757
H 0.5598 2.0412 -1.8699
H -3.4289 0.0201 -2.4398
H 2.5803 1.5443 -0.7571
O 1.0258 -0.9307 0.8854
C 3.1717 -0.3614 1.1048

## C(=C\c1ccco1)/C=N/[C@@H]1CO1, C9H9NO2

Rotational constants (GHz): 4.530, 0.299, 0.286

21
C(=C\c1ccco1)/C=N/[C@@H]1CO1 C9H9NO2
H 1.5797 -3.9125 2.5424
H -2.0689 -3.3779 0.2948
C -0.1521 4.4163 -0.9844
C 0.7455 -3.6043 1.9404
H -1.3788 -0.8161 -0.5903
N 1.0707 2.2409 -0.7877
H -0.0164 5.4620 -1.2266
H -0.7509 -5.1800 1.8901
O -0.5403 3.5818 -2.0877
C -0.3012 -2.1657 0.6698
C 0.4437 0.0788 -0.0376
H 1.3730 -0.0000 0.5097
C -0.4227 -4.2002 1.5940
H -0.7340 1.3897 -1.3288
H -0.6554 4.1947 -0.0515
O 0.8393 -2.3673 1.3897
C 0.7597 3.4120 -1.5226
H 1.5682 3.7318 -2.1674
C -1.1082 -3.2627 0.7646
C -0.4565 -0.9210 -0.0312
C 0.2056 1.2998 -0.7798

## CC(C)(C)/C=C(/O)CCC(=O)O, C9H16O3

Rotational constants (GHz): 1.869, 0.444, 0.407

28
CC(C)(C)/C=C(/O)CCC(=O)O C9H16O3
C 0.6446 1.4491 2.0741
H 1.8337 0.4808 -1.6776
H -0.2717 -1.5001 -5.0834
C -0.1785 0.1404 -2.3597
C -1.5437 0.7812 1.0425
O -0.6247 -0.8710 -4.4410
H 1.7219 -1.8326 -1.6568
C -0.2889 0.2742 1.7617
H 0.1288 2.1883 2.6903
H -2.0761 1.4925 1.6769
H -0.3979 1.0900 -2.8505
H -1.2494 0.4085 3.7025
H 0.5888 -1.7490 1.5200
H 0.9908 1.9502 1.1710
H -1.3108 1.2878 0.1071
C 0.8439 0.3349 -1.2387
H 1.5224 1.1019 2.6183
C -0.7353 -0.3359 3.0933
C 0.2639 -0.8048 -3.4392
H -2.2164 -0.0477 0.8203
C 0.9111 -0.8023 -0.2602
O 1.2927 -1.4394 -3.4526
H -1.4154 -1.1719 2.9264
H 0.1235 -0.7039 3.6555
C 0.4264 -0.8181 0.9874
H 0.5942 1.2487 -0.7104
O 1.5504 -1.9260 -0.7108
H -1.1282 -0.2258 -1.9664